Reaction energies, computed (isolated molecules, 298.15 K, from a machine-learned potential, ±0.03 eV)

| reaction | type | heat of reaction (eV) | Gibbs energy of reaction (eV) |
| --- | --- | --- | --- |
| Fc1ccc(Cl)nn1 + ClCl = Fc1nnc(Cl)cc1Cl + Cl | chlorination of the aromatic ring | -1.103 | -1.083 |
| Fc1ccc(S)nn1 + ClCl = Fc1cc(Cl)c(S)nn1 + Cl | chlorination of the aromatic ring | -1.195 | -1.167 |
| N#Cc1ccc(F)nn1 + C = C#N + Cc1ccc(F)nn1 | exchange of groups with methane | 0.062 | 0.020 |